Calculated conformers (gas phase, atoms numbered as in the SMILES, hydrogens last, ±0.1 kcal/mol)

N#CCC(=O)CCC(=O)C(=O)O:

conformer	shape	ΔE (kcal/mol)
1	C2-C3-C4-O5 149°; C3-C4-C6-C7 -167°; C4-C6-C7-C8 66°; C6-C7-C8-O9 7°; C7-C8-C10-O11 -1°; hydrogen bond O12-H···O9 2.04 Å	0.00
2	C2-C3-C4-O5 12°; C3-C4-C6-C7 -163°; C4-C6-C7-C8 66°; C6-C7-C8-O9 5°; C7-C8-C10-O11 -2°; hydrogen bond O12-H···O9 2.05 Å	1.44
3	C2-C3-C4-O5 143°; C3-C4-C6-C7 -154°; C4-C6-C7-C8 65°; C6-C7-C8-O9 1°; C7-C8-C10-O11 -7°	2.09
4	C2-C3-C4-O5 -169°; C3-C4-C6-C7 73°; C4-C6-C7-C8 65°; C6-C7-C8-O9 91°; C7-C8-C10-O11 -2°; hydrogen bond O12-H···O9 2.03 Å	2.21
5	C2-C3-C4-O5 -3°; C3-C4-C6-C7 179°; C4-C6-C7-C8 180°; C6-C7-C8-O9 0°; C7-C8-C10-O11 0°; hydrogen bond O12-H···O9 2.03 Å	3.13

CSC/N=C/CC(F)(F)F:

conformer	shape	ΔE (kcal/mol)
1	C1-S2-C3-N4 -67°; S2-C3-N4-C5 -113°; N4-C5-C6-C7 128°; C5-C6-C7-F8 59°	0.00
2	C1-S2-C3-N4 -67°; S2-C3-N4-C5 -118°; N4-C5-C6-C7 122°; C5-C6-C7-F8 -62°	0.01
3	C1-S2-C3-N4 66°; S2-C3-N4-C5 116°; N4-C5-C6-C7 126°; C5-C6-C7-F8 178°	0.25
4	C1-S2-C3-N4 -66°; S2-C3-N4-C5 -114°; N4-C5-C6-C7 -121°; C5-C6-C7-F8 -59°	0.27